## Computed proton affinities (gas phase, 298.15 K, from a machine-learned potential, ±2 kJ/mol)

### COCC=CC(=O)CC(N)=O

ion formed: atom, proton affinity (kJ/mol)
- COCC=CC(=O)CC(N)=[OH+]: O, 925

### COCC=CC(=O)CC=O

- COCC=CC(=[OH+])CC=O: O, 887
- C[OH+]CC=CC(=O)CC=O: O, 831

### COCC=CC(=O)CCN

- COCC=CC(=O)CC[NH3+]: N, 963

### COCC=CC(=O)CS(C)(=O)=O

- COCC=CC(=[OH+])CS(C)(=O)=O: O, 868
- C[OH+]CC=CC(=O)CS(C)(=O)=O: O, 867

### COCC=CC(=O)CSC

- COCC=CC(=[OH+])CSC: O, 908
- COCC=CC(=O)C[SH+]C: S, 863

### COCC=CC(C)=O

- COCC=CC(C)=[OH+]: O, 900

### COCCC(=O)C=CO

- COCCC(=[OH+])C=CO: O, 887

### COc1ccc(C=CC(=O)C[Si](C)(C)C)cc1

- COc1ccc(C=CC(=[OH+])C[Si](C)(C)C)cc1: O, 946
- C[OH+]c1ccc(C=CC(=O)C[Si](C)(C)C)cc1: O, 780